## Cube of single atoms of Be and O, Be9O10, computed

Start (Å):
O 0.05 0.03 0.03
Be 1.43 0.07 -0.07
O 2.85 0.01 -0.04
Be 3.13 1.33 -0.00
O 3.16 2.88 0.05
Be 1.97 3.15 0.03
O 0.55 3.25 -0.07
Be 0.07 2.13 -0.05
O -0.02 0.11 2.47
Be 2.20 0.03 3.12
O 3.23 0.53 3.17
Be 3.12 2.06 3.14
O 2.72 3.19 3.14
Be 1.29 3.14 3.24
O -0.07 2.85 3.15
Be -0.00 1.40 3.20
O 3.21 0.00 1.58
Be 3.18 3.21 1.60
O -0.02 3.16 1.61

Relaxed: Be9O10
Energy released: 32.6 eV, ±2%

Relaxed positions (Å):
O (-0.33, 0.37, -0.28); Be (0.66, 0.05, 0.76); O (2.25, 0.27, 0.81); Be (3.16, 1.45, 0.56); O (2.63, 2.97, 0.18); Be (1.44, 3.17, -0.62); O (0.25, 2.90, -1.33); Be (-0.27, 1.59, -0.97); O (0.45, -0.12, 2.35); Be (2.00, 0.14, 2.35); O (2.65, 0.99, 3.41); Be (3.75, 1.90, 2.90); O (3.06, 3.34, 2.99); Be (1.84, 2.45, 3.44); O (0.36, 2.19, 4.14); Be (0.03, 1.13, 3.02); O (4.32, 1.92, 1.48); Be (3.42, 3.24, 1.50); O (0.40, 2.58, 2.62)

* * *

## Star of single atoms of C and N, C10N10

Start (Å):
C (-0.41, 3.26, -0.05); N (-0.80, 2.03, -0.05); C (-1.24, 0.81, 0.05); N (-1.63, -0.34, -0.04); C (-2.06, -1.61, -0.06); N (-2.38, -2.95, -0.02); C (-1.21, -2.66, -0.03); N (-0.15, -1.76, 0.08); C (1.00, -1.05, 0.03); N (2.01, -0.34, -0.06); C (3.15, 0.50, -0.07); N (4.19, 1.30, 0.08); C (1.97, 1.37, 0.03); N (0.62, 1.53, 0.01); C (-1.97, 1.33, -0.05); N (-3.36, 1.33, -0.02); C (-2.90, 0.56, 0.09); N (1.19, -2.60, 0.00); C (2.17, -3.41, 0.06); N (1.99, -1.71, 0.02)

Relaxed: C10N10
Energy released: 1819 kcal/mol, ±2%

Relaxed positions (Å):
C (-2.36, 4.08, -1.24); N (-2.90, 3.14, -0.79); C (-2.97, 0.85, -0.24); N (-2.46, -0.24, -0.23); C (-2.10, -1.45, -0.03); N (-0.88, -1.81, -0.51); C (0.23, -2.09, -0.19); N (1.36, -2.53, 0.08); C (2.53, -1.84, 0.12); N (2.52, -0.47, 0.49); C (3.68, 0.22, 0.56); N (4.65, 0.86, 0.63); C (1.37, 0.15, 0.83); N (0.37, 0.67, 1.10); C (-3.53, 2.04, -0.25); N (-4.79, 2.25, 0.28); C (-5.86, 2.42, 0.73); N (3.71, -3.61, -0.46); C (3.89, -4.72, -0.80); N (3.70, -2.33, -0.09)

* * *

## Tree of single atoms of F and Li, Li6F6

Start (Å):
F 0.03 -0.02 0.03
Li 0.03 2.00 -0.03
F 0.05 3.85 -0.05
Li 0.13 5.84 -0.08
F 0.03 7.72 -0.01
Li 0.11 9.67 0.10
F -4.16 4.07 -0.03
Li -2.08 3.40 -0.04
F 2.03 3.39 -0.08
Li 4.17 4.26 -0.07
F -2.67 7.54 -0.02
Li 2.88 7.62 -0.10

Relaxed: Li6F6
Energy released: 406 kcal/mol, ±2%

* * *

## Wheel of single atoms of H, Na and O, Na10H6O11

Start (Å):
O (5.58, -0.04, 0.01); O (4.94, 1.81, 0.05); Na (4.00, 3.44, 0.05); H (2.78, 4.84, 0.16); O (0.96, 5.35, 0.10); Na (-1.05, 5.32, 0.05); H (-2.78, 4.70, 0.03); Na (-4.10, 3.43, -0.04); H (-5.05, 1.80, 0.07); H (-5.46, -0.08, -0.14); Na (-5.04, -1.93, -0.15); Na (-4.04, -3.39, -0.02); O (-2.78, -4.80, 0.00); O (-0.82, -5.30, -0.07); O (0.88, -5.26, 0.04); Na (2.76, -4.71, 0.04); Na (4.10, -3.40, -0.02); Na (5.02, -1.77, -0.14); Na (-3.75, -0.11, 0.03); O (-1.88, -0.02, -0.13); O (0.01, -0.05, 0.06); O (1.74, -0.01, -0.02); O (3.67, -0.01, 0.03); O (-0.14, -3.62, -0.08); H (-0.03, -1.81, 0.00); H (-0.02, 1.84, -0.01); Na (-0.16, 3.70, -0.05)

Relaxed: Na10H6O11
Energy released: 4204 kJ/mol, ±2%

Relaxed positions (Å):
O (5.35, 2.73, -0.43); O (4.89, 3.15, -1.63); Na (3.32, 3.69, -0.09); H (1.92, 4.76, 1.89); O (1.57, 4.47, 1.05); Na (-0.30, 5.39, 0.50); H (-1.47, 3.75, 0.25); Na (-2.49, 1.92, 0.23); H (-3.15, -0.08, -0.30); H (-3.24, -2.75, 1.51); Na (-4.52, -1.83, -0.13); Na (-3.44, -4.70, 0.50); O (-5.17, -3.83, -0.57); O (-0.83, -6.47, -0.18); O (0.47, -6.47, -0.36); Na (0.74, -4.34, 0.46); Na (1.25, -0.58, 0.21); Na (4.33, 1.01, -1.45); Na (-1.80, -1.33, 1.38); O (-0.66, 0.57, 0.91); O (-0.73, 0.44, -0.58); O (2.12, 0.72, -1.61); O (2.34, 1.46, -0.33); O (-1.28, -5.32, 0.47); H (-1.67, 0.08, -0.69); H (1.24, 1.00, -1.88); Na (0.51, 2.49, 0.70)